## Reaction enthalpies from bond strengths, calculated (isolated molecules, 298.15 K, bond dissociation enthalpies in kJ/mol, machine-learned potential, ±2 kJ/mol)

CCC1CC(N)CS1 + hydrogen peroxide, OO → ethanol, CCO + NC1CSC(O)C1: ΔH -224.4 kJ/mol
  broken: C-C in CCC1CC(N)CS1 337.8, O-O in hydrogen peroxide, OO 209.5
  formed: C-O in ethanol, CCO 392.7, C-O in NC1CSC(O)C1 379.0